Enthalpies of homolysis, calculated (isolated molecules, 298.15 K, ±0.5 kcal/mol)

COCC1NC1CO

bond: radicals formed, enthalpy of homolysis (kcal/mol)
C-O: [CH3] (methyl radical) + [O]CC1NC1CO, 83.6
C-O: C[O] (methoxy radical) + [CH2]C1NC1CO, 83.0
C-C: [CH2]OC + OCC1[CH]N1, 94.4
C-C: COCC1[CH]N1 + [CH2]O, 96.0
C-O: [CH2]C1NC1COC + [OH] (hydroxyl radical), 93.9
C-H: [CH2]OCC1NC1CO + [H] (hydrogen atom), 96.8
C-H: CO[CH]C1NC1CO + [H] (hydrogen atom), 92.7
C-H: COC[C]1NC1CO + [H] (hydrogen atom), 104.8
N-H: COCC1[N]C1CO + [H] (hydrogen atom), 96.9
C-H: COCC1N[C]1CO + [H] (hydrogen atom), 106.3
C-H: COCC1NC1[CH]O + [H] (hydrogen atom), 92.3
O-H: COCC1NC1C[O] + [H] (hydrogen atom), 107.4

CC#CCC(=O)OC(=O)CCl

C-C: [CH3] (methyl radical) + [C]#CCC(=O)OC(=O)CCl, 127.2
C-C: [C]#CC + [CH2]C(=O)OC(=O)CCl, 118.8
C-C: [CH2]C#CC + O=[C]OC(=O)CCl, 78.5
C-O: CC#CC[C]=O + [O]C(=O)CCl, 91.1
C-O: CC#CCC([O])=O + O=[C]CCl, 88.8
C-C: CC#CCC(=O)O[C]=O + [CH2]Cl, 85.1
C-Cl: [CH2]C(=O)OC(=O)CC#CC + [Cl] (chlorine atom), 76.3
C-H: [CH2]C#CCC(=O)OC(=O)CCl + [H] (hydrogen atom), 91.5
C-H: CC#C[CH]C(=O)OC(=O)CCl + [H] (hydrogen atom), 84.1
C-H: CC#CCC(=O)OC(=O)[CH]Cl + [H] (hydrogen atom), 91.5

CC(=O)CCC=C=CC1CO1

C-C: [CH3] (methyl radical) + O=[C]CCC=C=CC1CO1, 85.0
C-C: C[C]=O (acetyl radical) + [CH2]CC=C=CC1CO1, 84.4
C-C: [CH2]C(C)=O + [CH2]C=C=CC1CO1, 71.9
C-C: [CH2]CC(C)=O + [CH]=C=CC1CO1, 78.9
C-C: [CH]=C=CCCC(C)=O + [CH]1CO1, 85.7
C-H: [CH2]C(=O)CCC=C=CC1CO1 + [H] (hydrogen atom), 96.2
C-H: CC(=O)[CH]CC=C=CC1CO1 + [H] (hydrogen atom), 92.5
C-H: CC(=O)C[CH]C=C=CC1CO1 + [H] (hydrogen atom), 87.0
C-H: CC(=O)CC[C]=C=CC1CO1 + [H] (hydrogen atom), 86.9
C-H: CC(=O)CCC=C=[C]C1CO1 + [H] (hydrogen atom), 90.0
C-H: CC(=O)CCC=C=C[C]1CO1 + [H] (hydrogen atom), 97.4
C-H: CC(=O)CCC=C=CC1[CH]O1 + [H] (hydrogen atom), 103.2